Reaction enthalpies from bond strengths (computed, isolated molecules, 298.15 K, bond dissociation enthalpies in kJ/mol, ±2 kJ/mol):

CC(=O)OCC#CCCN + F -> CC(=O)OCC#CCF + CN: ΔH 78.1 kJ/mol
  broken: C-C in CC(=O)OCC#CCCN 305.2, F-H in F 570.3
  formed: C-F in CC(=O)OCC#CCF 409.6, C-H in CN 387.8

CC(=O)OCC#CCCO + ClCl -> O=C(CCl)OCC#CCCO + Cl: ΔH -87.9 kJ/mol
  broken: C-H in CC(=O)OCC#CCCO 413.2, Cl-Cl in ClCl 242.0
  formed: C-Cl in O=C(CCl)OCC#CCCO 312.0, H-Cl in Cl 431.1

CC(=O)OCC#CCCc1ccccc1 + F -> FCc1ccccc1 + CC#CCOC(C)=O: ΔH 61.8 kJ/mol
  broken: C-C in CC(=O)OCC#CCCc1ccccc1 287.7, F-H in F 570.3
  formed: C-F in FCc1ccccc1 414.0, C-H in CC#CCOC(C)=O 382.2

CC(C)(C)CC#CCC#N + CCl -> CC#CCC(C)(C)C + N#CCCl: ΔH 7.1 kJ/mol
  broken: C-C in CC(C)(C)CC#CCC#N 478.0, C-Cl in CCl 349.7
  formed: C-C in CC#CCC(C)(C)C 523.3, C-Cl in N#CCCl 297.3

CC(C)(C)CC#CCC(F)(F)F + F -> FCC#CCC(F)(F)F + CC(C)C: ΔH 81.6 kJ/mol
  broken: C-C in CC(C)(C)CC#CCC(F)(F)F 325.3, F-H in F 570.3
  formed: C-F in FCC#CCC(F)(F)F 409.1, C-H in CC(C)C 404.9

CC(C)(C)CC#CCC1CC1 + Br -> CC(C)(C)Br + CC#CCC1CC1: ΔH 10.5 kJ/mol
  broken: C-C in CC(C)(C)CC#CCC1CC1 322.6, Br-H in Br 364.7
  formed: C-Br in CC(C)(C)Br 297.3, C-H in CC#CCC1CC1 379.5

CC(C)(C)CC#CCC=O + O -> O=CCC#CO + CC(C)(C)C: ΔH 88.4 kJ/mol
  broken: C-C in CC(C)(C)CC#CCC=O 530.9, O-H in O 496.4
  formed: C-O in O=CCC#CO 510.0, C-H in CC(C)(C)C 428.9

CC(C)(C)CC#CCCO + ClCl -> CC(C)(C)CC#CCC(O)Cl + Cl: ΔH -141.3 kJ/mol
  broken: C-H in CC(C)(C)CC#CCCO 400.3, Cl-Cl in ClCl 242.0
  formed: C-Cl in CC(C)(C)CC#CCC(O)Cl 352.5, H-Cl in Cl 431.1